Reaction enthalpies from bond strengths, computed (gas phase, 298.15 K, bond dissociation enthalpies in kJ/mol, ±2 kJ/mol):

COS(=O)(=O)c1cccc(OC(C)=O)c1 + hydrogen, [H][H] → acetic acid, CC(=O)O + COS(=O)(=O)c1ccccc1: ΔH -73.7 kJ/mol
  broken: O-C in COS(=O)(=O)c1cccc(OC(C)=O)c1 422.4, H-H in hydrogen, [H][H] 435.4
  formed: O-H in acetic acid, CC(=O)O 457.3, C-H in COS(=O)(=O)c1ccccc1 474.2

COS(=O)(=O)c1cccc(S)c1 + water, O → O=S(=O)(O)c1cccc(S)c1 + methanol, CO: ΔH 23.4 kJ/mol
  broken: S-O in COS(=O)(=O)c1cccc(S)c1 336.5, O-H in water, O 496.4
  formed: S-O in O=S(=O)(O)c1cccc(S)c1 371.4, O-H in methanol, CO 438.1